Calculated deprotonation enthalpies of COCCN(C)C(C)=O (gas phase, 298.15 K, ±2 kJ/mol)

| ion formed | atom | deprotonation enthalpy (kJ/mol) |
| --- | --- | --- |
| [CH2-]C(=O)N(C)CCOC | C | 1573.2 |